# Calculated reaction thermochemistry (gas phase, 298.15 K, ±0.02 eV)

| reaction | type | heat of reaction (eV) | Gibbs energy of reaction (eV) |
| --- | --- | --- | --- |
| SCC#CCS + ClCl -> SCC#CC(S)Cl + Cl | chlorination of a saturated carbon | -1.083 | -1.070 |
| SCC#CCS + C -> C#CCS + CCS | exchange of groups with methane | 0.194 | 0.125 |
| CCCC(C)C#N + C -> C#N + CCCC(C)C | exchange of groups with methane | 0.459 | 0.446 |
| CCCC(C)C#N + C -> CC + CCCCC#N | exchange of groups with methane | 0.170 | 0.131 |
| COCNS(=O)(=O)CC(C)C + C -> CC(C)C + COCNS(C)(=O)=O | exchange of groups with methane | 0.112 | 0.044 |
| COCNS(=O)(=O)CC(C)C + ClCl -> CC(C)CS(=O)(=O)NCOCCl + Cl | chlorination of a saturated carbon | -1.376 | -1.314 |
| CCCOCCN + ClCl -> NCCOCCCCl + Cl | chlorination of a saturated carbon | -1.273 | -1.237 |
| CCCOCCN + ClCl -> CCCOC(Cl)CN + Cl | chlorination of a saturated carbon | -1.535 | -1.497 |